Calculated conformers (isolated molecules, atoms numbered as in the SMILES, hydrogens last, ±0.1 kcal/mol):

c1cc2c(nn1)[C@@H]1CCOC[C@@H]1C2:

{"conformer": "1", "shape": "C4 on C7 axial; C13 on C12 equatorial", "relative_energy_kcal_per_mol": 0.00}
{"conformer": "2", "shape": "C4 on C7 equatorial; C13 on C12 axial", "relative_energy_kcal_per_mol": 0.47}
{"conformer": "3", "shape": "differs in other angles", "relative_energy_kcal_per_mol": 3.62}
{"conformer": "4", "shape": "differs in other angles", "relative_energy_kcal_per_mol": 4.28}

CO[C@@H](CCF)C(=O)O:

{"conformer": "1", "shape": "C1-O2-C3-C4 167°; O2-C3-C4-C5 -62°; C3-C4-C5-F6 -62°; O2-C3-C7-O8 -10°; C3-C7-O9-H18 179°", "relative_energy_kcal_per_mol": 0.00}
{"conformer": "2", "shape": "C1-O2-C3-C4 151°; O2-C3-C4-C5 -61°; C3-C4-C5-F6 -58°; O2-C3-C7-O8 167°; C3-C7-O9-H18 2°; hydrogen bond O9-H···O2 1.96 Å", "relative_energy_kcal_per_mol": 0.38}
{"conformer": "3", "shape": "C1-O2-C3-C4 165°; O2-C3-C4-C5 61°; C3-C4-C5-F6 70°; O2-C3-C7-O8 -4°; C3-C7-O9-H18 178°", "relative_energy_kcal_per_mol": 0.90}
{"conformer": "4", "shape": "C1-O2-C3-C4 67°; O2-C3-C4-C5 53°; C3-C4-C5-F6 -78°; O2-C3-C7-O8 -174°; C3-C7-O9-H18 -2°; hydrogen bond O9-H···O2 1.87 Å", "relative_energy_kcal_per_mol": 1.26}
{"conformer": "5", "shape": "C1-O2-C3-C4 169°; O2-C3-C4-C5 -60°; C3-C4-C5-F6 -175°; O2-C3-C7-O8 -12°; C3-C7-O9-H18 178°", "relative_energy_kcal_per_mol": 1.28}

O=C(O)c1ccc(C2CC2)s1:

{"conformer": "1", "shape": "O1-C2-O3-H12 0°; O1-C2-C4-C5 179°; C6-C7-C8-C9 35°", "relative_energy_kcal_per_mol": 0.00}
{"conformer": "2", "shape": "O1-C2-O3-H12 0°; O1-C2-C4-C5 0°; C6-C7-C8-C9 -35°", "relative_energy_kcal_per_mol": 0.05}
{"conformer": "3", "shape": "O1-C2-O3-H12 0°; O1-C2-C4-C5 1°; C6-C7-C8-C9 51°", "relative_energy_kcal_per_mol": 0.30}
{"conformer": "4", "shape": "O1-C2-O3-H12 180°; O1-C2-C4-C5 179°; C6-C7-C8-C9 -39°", "relative_energy_kcal_per_mol": 5.37}
{"conformer": "5", "shape": "O1-C2-O3-H12 178°; O1-C2-C4-C5 -3°; C6-C7-C8-C9 -101°", "relative_energy_kcal_per_mol": 5.83}

BrC[SiH2]c1cccs1:

{"conformer": "1", "shape": "Br1-C2-Si3-C4 -180°; C2-Si3-C4-C5 105°", "relative_energy_kcal_per_mol": 0.00}
{"conformer": "2", "shape": "Br1-C2-Si3-C4 -62°; C2-Si3-C4-C5 93°", "relative_energy_kcal_per_mol": 0.08}
{"conformer": "3", "shape": "Br1-C2-Si3-C4 69°; C2-Si3-C4-C5 -3°", "relative_energy_kcal_per_mol": 0.84}

C#CC[C@@H](Br)COC(C)=O:

{"conformer": "1", "shape": "C2-C3-C4-Br5 -65°; C3-C4-C6-O7 57°; C4-C6-O7-C8 81°; C6-O7-C8-C9 178°", "relative_energy_kcal_per_mol": 0.00}
{"conformer": "2", "shape": "C2-C3-C4-Br5 176°; C3-C4-C6-O7 -55°; C4-C6-O7-C8 -178°; C6-O7-C8-C9 180°", "relative_energy_kcal_per_mol": 0.06}
{"conformer": "3", "shape": "C2-C3-C4-Br5 175°; C3-C4-C6-O7 -177°; C4-C6-O7-C8 -76°; C6-O7-C8-C9 179°", "relative_energy_kcal_per_mol": 0.30}
{"conformer": "4", "shape": "C2-C3-C4-Br5 -69°; C3-C4-C6-O7 176°; C4-C6-O7-C8 -76°; C6-O7-C8-C9 180°", "relative_energy_kcal_per_mol": 0.40}
{"conformer": "5", "shape": "C2-C3-C4-Br5 68°; C3-C4-C6-O7 60°; C4-C6-O7-C8 82°; C6-O7-C8-C9 179°", "relative_energy_kcal_per_mol": 0.44}

COC(=O)CN(C)C(=O)CB(O)O:

{"conformer": "1", "shape": "C1-O2-C3-O4 -1°; O2-C3-C5-N6 -170°; C3-C5-N6-C7 -84°; C5-N6-C8-O9 9°; N6-C8-C10-B11 -175°; hydrogen bond O12-H···O9 1.79 Å", "relative_energy_kcal_per_mol": 0.00}
{"conformer": "2", "shape": "C1-O2-C3-O4 -3°; O2-C3-C5-N6 -11°; C3-C5-N6-C7 88°; C5-N6-C8-O9 -7°; N6-C8-C10-B11 177°; hydrogen bond O13-H···O9 1.79 Å", "relative_energy_kcal_per_mol": 1.24}
{"conformer": "3", "shape": "C1-O2-C3-O4 -2°; O2-C3-C5-N6 -177°; C3-C5-N6-C7 -85°; C5-N6-C8-O9 11°; N6-C8-C10-B11 78°; hydrogen bond O13-H···O4 1.89 Å", "relative_energy_kcal_per_mol": 2.94}
{"conformer": "4", "shape": "C1-O2-C3-O4 -3°; O2-C3-C5-N6 -5°; C3-C5-N6-C7 90°; C5-N6-C8-O9 -6°; N6-C8-C10-B11 -77°", "relative_energy_kcal_per_mol": 5.51}